# Computed isomers (isolated molecules, 298.15 K, machine-learned potential, ±0.8 kJ/mol)

## C10H18O2

{"isomer": "CC(C)(C)C/C=C/C(=O)CCO", "delta_h_relative_to_the_lowest_isomer_listed_kj_per_mol": 0}
{"isomer": "CC(C)(C)C/C=C\\C(=O)CCO", "delta_h_relative_to_the_lowest_isomer_listed_kj_per_mol": 9}

## C4H6FNO2

{"isomer": "O=NOC/C=C/CF", "delta_h_relative_to_the_lowest_isomer_listed_kj_per_mol": 0}
{"isomer": "O=NOC/C=C\\CF", "delta_h_relative_to_the_lowest_isomer_listed_kj_per_mol": 12}